**Computed isomers (isolated molecules, 298.15 K, machine-learned potential, ±0.3 kcal/mol)**

**C7H13ClF4N3P**

isomer: enthalpy above the lowest of these (kcal/mol)
- C[P@](CC(F)(F)F)[C@]1(N)CN[C@@](F)(Cl)[C@H]1N: 0.0
- C[P@](CC(F)(F)F)[C@]1(N)CN[C@@](F)(Cl)[C@@H]1N: 2.2
- C[P@](CC(F)(F)F)[C@]1(N)CN[C@](F)(Cl)[C@@H]1N: 3.2
- C[P@](CC(F)(F)F)[C@@]1(N)CN[C@](F)(Cl)[C@H]1N: 4.5

**C12H17FN4O4S**

- CC(=O)N(C(=O)[C@H]1C[C@H](F)C[C@@H](S(N)(=O)=O)C1)c1cn[nH]c1: 0.0
- CC(=O)N(C(=O)[C@H]1C[C@@H](F)C[C@H](S(N)(=O)=O)C1)c1cn[nH]c1: 0.6
- CC(=O)N(C(=O)[C@H]1C[C@@H](F)C[C@@H](S(N)(=O)=O)C1)c1cn[nH]c1: 1.1
- CC(=O)N(C(=O)[C@H]1C[C@H](F)C[C@H](S(N)(=O)=O)C1)c1cn[nH]c1: 1.6

**C5H9N4OP**

- CP(C)c1nn[nH]c1/C=N\O: 0.0
- CP(C)c1nn[nH]c1/C=N/O: 1.2